## Calculated proton affinities (gas phase, 298.15 K, ±0.5 kcal/mol)

### c1cc(C2CO2)[nH]n1

ion formed: atom, proton affinity (kcal/mol)
- c1cc(C2CO2)[nH][nH+]1: N, 217.0

### c1ccc(-c2cc(-c3ccccc3)[nH]n2)cc1

- c1ccc(-c2cc(-c3ccccc3)[nH+][nH]2)cc1: N, 224.6

### c1ccc(-c2cc(C3CC3)[nH]n2)cc1

- c1ccc(-c2cc(C3CC3)[nH][nH+]2)cc1: N, 226.1

### c1ccc(Cc2cc[nH]n2)cc1

- c1ccc(Cc2cc[nH][nH+]2)cc1: N, 223.0

### c1ccc(Oc2cc(C3CO3)n[nH]2)cc1

- c1ccc(Oc2cc(C3CO3)[nH+][nH]2)cc1: N, 223.9
- c1ccc(Oc2cc(C3C[OH+]3)n[nH]2)cc1: O, 204.9
- c1ccc([OH+]c2cc(C3CO3)n[nH]2)cc1: O, 174.3

### c1ccc(Oc2cc[nH]n2)cc1

- c1ccc(Oc2cc[nH][nH+]2)cc1: N, 220.0
- c1ccc([OH+]c2cc[nH]n2)cc1: O, 188.1

### c1csc(-c2cc[nH]n2)c1

- c1csc(-c2cc[nH][nH+]2)c1: N, 218.1

### c1csc(-c2ccn[nH]2)c1

- c1csc(-c2cc[nH+][nH]2)c1: N, 219.4